Computed heats of reaction (gas phase, 298.15 K, ±0.02 eV):

reaction: reaction enthalpy (eV); ΔG (eV)
- C=CC(F)(F)F + Cl ⇌ FC(F)(F)CCCl: -0.720; -0.270
- C=CC(F)(F)F + Cl ⇌ CC(Cl)C(F)(F)F: -0.687; -0.216
- C=CC(F)(F)F + [H][H] ⇌ CCC(F)(F)F: -1.505; -1.128
- C=CC(F)(F)F + O ⇌ CC(O)C(F)(F)F: -0.600; -0.107
- C=CC1CCC1 + O ⇌ OCCC1CCC1: -0.349; 0.123
- C=CC1CCC1 + BrBr ⇌ BrCC(Br)C1CCC1: -1.308; -0.816
- C=CC1CCC1 + Cl ⇌ CC(Cl)C1CCC1: -0.802; -0.337
- C=CC1CCC1 + ClCl ⇌ C=CC1CCC1Cl + Cl: -1.408; -1.392
- C=CC=C + Cl ⇌ C=CC(C)Cl: -0.563; -0.135
- C=CC=C + O ⇌ C=CC(C)O: -0.356; 0.096
- C=CC=C + [H][H] ⇌ C=CCC: -1.141; -0.799
- C=CC=C + O ⇌ C=CCCO: -0.243; 0.210
- C=CC=CB(O)O + BrBr ⇌ C=CC(Br)C(Br)B(O)O: -0.948; -0.438
- C=CC=CB(O)O + Cl ⇌ C=CC(Cl)CB(O)O: -0.455; 0.018
- C=CC=CB(O)O + O ⇌ C=CC(O)CB(O)O: -0.341; 0.163
- C=CC=CB(O)O + BrBr ⇌ OB(O)C=CC(Br)CBr: -1.073; -0.588
- C=CC=CBr + Cl ⇌ C=CCC(Cl)Br: -0.395; 0.055
- C=CC=CBr + C ⇌ C=CBr + C=CC: 0.370; 0.285
- C=CC=CBr + Cl ⇌ C=CC=CCl + Br: 0.050; 0.049
- C=CC=CBr + O ⇌ OCCC=CBr: -0.228; 0.238
- C=CC=CC#N + C=CC=C ⇌ C=CC1CC=CCC1C#N: -1.506; -0.876
- C=CC=CC#N + Cl ⇌ C=CCC(Cl)C#N: -0.165; 0.278
- C=CC=CC#N + C ⇌ C=C + CC=CC#N: 0.344; 0.294
- C=CC=CC#N + O ⇌ C=CC(O)CC#N: -0.217; 0.262